Calculated deprotonation enthalpies of CS(=O)(=O)CC(=S)OCC1CC1 (isolated molecules, 298.15 K, from a machine-learned potential, ±2 kJ/mol)

ion formed	atom	deprotonation enthalpy (kJ/mol)
CS(=O)(=O)[CH-]C(=S)OCC1CC1	C	1394
[CH2-]S(=O)(=O)CC(=S)OCC1CC1	C	1505